## Reaction enthalpies from bond strengths, calculated (gas phase, 298.15 K, bond dissociation enthalpies in kJ/mol, from a machine-learned potential, ±2 kJ/mol)

CCOC(=O)NCC(N)=O + F → NC(=O)CF + CCOC(N)=O; broken C-N in CCOC(=O)NCC(N)=O 392.7, F-H in F 570.3; formed C-F in NC(=O)CF 455.2, N-H in CCOC(N)=O 471.5; ΔH 963.0 - 926.7 = 36.3 kJ/mol